# Tautomeric equilibria, computed (isolated molecules, 298.15 K, ±0.016 to 0.03 eV)

{"tautomer_a": "NC(=O)CC(=O)NCF", "tautomer_b": "N=C(O)CC(O)=NCF", "delta_h_a_to_b_ev": 1.150, "delta_g_a_to_b_ev": 1.173, "b_at_equilibrium": "<1"}
{"tautomer_a": "NC(=O)CC(=O)NCF", "tautomer_b": "N=C(O)CC(=O)NCF", "delta_h_a_to_b_ev": 0.558, "delta_g_a_to_b_ev": 0.592, "b_at_equilibrium": "<1"}
{"tautomer_a": "NC(=O)CC(=O)NCF", "tautomer_b": "NC(O)=CC(=O)NCF", "delta_h_a_to_b_ev": 0.310, "delta_g_a_to_b_ev": 0.355, "b_at_equilibrium": "<1"}
{"tautomer_a": "NC(=O)CC(=O)NCF", "tautomer_b": "N=C(O)C=C(O)NCF", "delta_h_a_to_b_ev": 1.142, "delta_g_a_to_b_ev": 1.185, "b_at_equilibrium": "<1"}
{"tautomer_a": "CC(C)c1cc(CN)nc(O)n1", "tautomer_b": "CC(C)=C1C=C(CN)N=C(O)N1", "delta_h_a_to_b_ev": 0.717, "delta_g_a_to_b_ev": 0.674, "b_at_equilibrium": "<1"}
{"tautomer_a": "CC(C)c1cc(CN)nc(O)n1", "tautomer_b": "CC(C)=C1C=C(CN)NC(O)=N1", "delta_h_a_to_b_ev": 0.701, "delta_g_a_to_b_ev": 0.672, "b_at_equilibrium": "<1"}
{"tautomer_a": "CC(C)c1cc(CN)nc(O)n1", "tautomer_b": "CC(C)c1cc(CN)nc(=O)[nH]1", "delta_h_a_to_b_ev": 0.078, "delta_g_a_to_b_ev": 0.054, "b_at_equilibrium": 11}
{"tautomer_a": "CC(C)c1cc(CN)nc(O)n1", "tautomer_b": "CC(C)c1cc(CN)[nH]c(=O)n1", "delta_h_a_to_b_ev": 0.051, "delta_g_a_to_b_ev": 0.049, "b_at_equilibrium": 13}
{"tautomer_a": "Cc1nc(C(C)C)c[nH]1", "tautomer_b": "Cc1ncc(C(C)C)[nH]1", "delta_h_a_to_b_ev": 0.050, "delta_g_a_to_b_ev": 0.051, "b_at_equilibrium": 12}
{"tautomer_a": "Cc1nc(C(C)C)c[nH]1", "tautomer_b": "C=C1NC=C(C(C)C)N1", "delta_h_a_to_b_ev": 1.184, "delta_g_a_to_b_ev": 1.211, "b_at_equilibrium": "<1"}
{"tautomer_a": "COc1ccc(C2C(=O)OCC2C(C)(C)C)cc1", "tautomer_b": "COc1ccc(C2=C(O)OCC2C(C)(C)C)cc1", "delta_h_a_to_b_ev": 0.853, "delta_g_a_to_b_ev": 0.845, "b_at_equilibrium": "<1"}
{"tautomer_a": "CC(C)(S)CC(N)=O", "tautomer_b": "CC(C)(S)C=C(N)O", "delta_h_a_to_b_ev": 0.918, "delta_g_a_to_b_ev": 0.926, "b_at_equilibrium": "<1"}
{"tautomer_a": "CC(C)(S)CC(N)=O", "tautomer_b": "CC(C)(S)CC(=N)O", "delta_h_a_to_b_ev": 0.546, "delta_g_a_to_b_ev": 0.549, "b_at_equilibrium": "<1"}
{"tautomer_a": "C#CCN(C)C(=O)CC#N", "tautomer_b": "C#CCN(C)C(O)=CC#N", "delta_h_a_to_b_ev": 0.531, "delta_g_a_to_b_ev": 0.558, "b_at_equilibrium": "<1"}
{"tautomer_a": "COC(=O)C1CC(S(C)(=O)=O)CO1", "tautomer_b": "COC(O)=C1CC(S(C)(=O)=O)CO1", "delta_h_a_to_b_ev": 1.056, "delta_g_a_to_b_ev": 1.040, "b_at_equilibrium": "<1"}
{"tautomer_a": "N#CCOC(=O)NCC1CC1", "tautomer_b": "N#CCOC(O)=NCC1CC1", "delta_h_a_to_b_ev": 0.848, "delta_g_a_to_b_ev": 0.873, "b_at_equilibrium": "<1"}